Bonds broken and formed (computed, gas phase, 298.15 K, bond dissociation enthalpies in kcal/mol, ±0.6 kcal/mol):

CC(=O)C(C=O)CCCO + methane (C) -> CCC(C=O)C(C)=O + ethanol (CCO); broken C-C in CC(=O)C(C=O)CCCO 91.9, C-H in methane (C) 104.7; formed C-C in CCC(C=O)C(C)=O 90.5, C-H in ethanol (CCO) 101.9; ΔH 196.6 - 192.4 = 4.2 kcal/mol

CC(=O)CC(C=O)CNC(C)=O + hydrogen peroxide (OO) -> CC(=O)CO + CC(=O)NCC(O)C=O; broken C-C in CC(=O)CC(C=O)CNC(C)=O 79.8, O-O in hydrogen peroxide (OO) 50.1; formed C-O in CC(=O)CO 90.4, C-O in CC(=O)NCC(O)C=O 90.6; ΔH 129.9 - 181.0 = -51.1 kcal/mol